Calculated reaction enthalpies from bond strengths (isolated molecules, 298.15 K, bond dissociation enthalpies in kJ/mol, from a machine-learned potential, ±2 kJ/mol):

OCCC(Cl)CCO + [H][H] (hydrogen) → OCCCCl + CCO (ethanol)
Broken: C-C in OCCC(Cl)CCO 373, H-H in [H][H] (hydrogen) 435
Formed: C-H in OCCCCl 411, C-H in CCO (ethanol) 426
ΔH = 808 - 837 = -29 kJ/mol

CSc1ccccc1F + ClCl (chlorine) → CSc1c(F)cccc1Cl + Cl (hydrogen chloride)
Broken: C-H in CSc1ccccc1F 475, Cl-Cl in ClCl (chlorine) 242
Formed: C-Cl in CSc1c(F)cccc1Cl 399, H-Cl in Cl (hydrogen chloride) 431
ΔH = 717 - 830 = -113 kJ/mol